Bond dissociation enthalpy by substituent, calculated (gas phase, 298.15 K, ±2 kJ/mol)

substituent,molecule,product,bond dissociation enthalpy (kJ/mol)
phenyl,C(=CCc1cccs1)=Cc1ccccc1,[C](=C=Cc1ccccc1)Cc1cccs1 + [H],347.6
acetamido,CC(=O)NC=C=CCc1cccs1,CC(=O)NC=C=[C]Cc1cccs1 + [H],356.4
carboxy,O=C(O)C=C=CCc1cccs1,O=C(O)C=C=[C]Cc1cccs1 + [H],363.6
acetoxy,CC(=O)OC=C=CCc1cccs1,CC(=O)OC=C=[C]Cc1cccs1 + [H],363.8
ethyl,CCC=C=CCc1cccs1,CCC=C=[C]Cc1cccs1 + [H],370.4
H,C=C=CCc1cccs1,C=C=[C]Cc1cccs1 + [H],374.6

substituent,molecule,product,bond dissociation enthalpy (kJ/mol)
benzyl,[N-]=[N+]=NCC(O)CCc1ccccc1,[N-]=[N+]=NC[CH]CCc1ccccc1 + [OH],405.7
methyl,CCC(O)CN=[N+]=[N-],CC[CH]CN=[N+]=[N-] + [OH],406.2
nitro,[N-]=[N+]=NCC(O)C[N+](=O)[O-],[N-]=[N+]=NC[CH]C[N+](=O)[O-] + [OH],406.3
hydroxymethyl,[N-]=[N+]=NCC(O)CCO,[N-]=[N+]=NC[CH]CCO + [OH],407.0
H,CC(O)CN=[N+]=[N-],C[CH]CN=[N+]=[N-] + [OH],408.6
carbamoyl,[N-]=[N+]=NCC(O)CC(N)=O,[N-]=[N+]=NC[CH]CC(N)=O + [OH],411.2
ethynyl,C#CCC(O)CN=[N+]=[N-],C#CC[CH]CN=[N+]=[N-] + [OH],413.6
acetamido,CC(=O)NCC(O)CN=[N+]=[N-],CC(=O)NC[CH]CN=[N+]=[N-] + [OH],416.3

substituent,molecule,product,bond dissociation enthalpy (kJ/mol)
aminomethyl,C=CC(O)OC(=O)CCN,C=[C]C(O)OC(=O)CCN + [H],466.1
H,C=CC(O)OC(C)=O,C=[C]C(O)OC(C)=O + [H],466.7
4-nitrophenyl,C=CC(O)OC(=O)Cc1ccc([N+](=O)[O-])cc1,C=[C]C(O)OC(=O)Cc1ccc([N+](=O)[O-])cc1 + [H],467.2
formyl,C=CC(O)OC(=O)CC=O,C=[C]C(O)OC(=O)CC=O + [H],467.6
acetamido,C=CC(O)OC(=O)CNC(C)=O,C=[C]C(O)OC(=O)CNC(C)=O + [H],467.8
cyanomethyl,C=CC(O)OC(=O)CCC#N,C=[C]C(O)OC(=O)CCC#N + [H],468.5